Isomers, computed (isolated molecules, 298.15 K)

**C8H8O2 (±1.9 kJ/mol)**

isomer: ΔH relative to the lowest isomer listed (kJ/mol)
O=C(CO)c1ccccc1: 37
phenyl acetate, CC(=O)Oc1ccccc1: 2
methoxycarbonylbenzene, COC(=O)c1ccccc1: 0

**C12H20 (±0.9 kJ/mol)**

C#C[C@@H]1CCCC[C@H]1C(C)(C)C: 18
C#C[C@@H]1CCCC[C@@H]1C(C)(C)C: 0